Distorted molecules, calculated forces (kcal/mol/Å, ±0.2) and positions (Å). Atoms in the order of the SMILES, hydrogens last

# C#CCCOC(=O)/C=C\C(C)C

Energy above the relaxed shape: 54.4 kcal/mol

| atom | Fx (kcal/mol/Å) | Fy (kcal/mol/Å) | Fz (kcal/mol/Å) | x (Å) | y (Å) | z (Å) |
| --- | --- | --- | --- | --- | --- | --- |
| C1 | 34.2 | 54.0 | 16.5 | 1.461 | 4.802 | 3.042 |
| C2 | -71.6 | -103.9 | -34.4 | 0.988 | 3.779 | 2.682 |
| C3 | 125.3 | 116.3 | -60.5 | 0.150 | 2.451 | 2.195 |
| C4 | 53.2 | -27.4 | -82.1 | -0.429 | 2.820 | 0.851 |
| O5 | 7.0 | 14.3 | 36.3 | -1.207 | 1.710 | 0.304 |
| C6 | -153.5 | 30.4 | -26.6 | -0.447 | 0.634 | -0.072 |
| O7 | 144.6 | -9.8 | -2.9 | 0.682 | 0.699 | -0.228 |
| C8 | -25.4 | -42.4 | 23.3 | -1.432 | -0.345 | -0.554 |
| C9 | -97.4 | -11.8 | -38.8 | -1.089 | -1.608 | -0.898 |
| C10 | 81.4 | 59.8 | -20.0 | 0.168 | -2.263 | -1.147 |
| C11 | -113.5 | 27.9 | 24.5 | 0.510 | -2.488 | -2.653 |
| C12 | 32.6 | -85.4 | -31.5 | 0.266 | -3.497 | -0.385 |
| H13 | -6.7 | -6.8 | -1.0 | 2.006 | 5.684 | 3.317 |
| H14 | -81.1 | -27.9 | 84.9 | -0.598 | 2.357 | 2.814 |
| H15 | -8.2 | -19.8 | 1.6 | 0.940 | 1.728 | 2.129 |
| H16 | -10.1 | 15.1 | 11.9 | -1.096 | 3.645 | 0.800 |
| H17 | -38.0 | -3.0 | 50.3 | 0.419 | 2.999 | 0.016 |
| H18 | 44.0 | -4.6 | -11.1 | -2.536 | -0.110 | -0.370 |
| H19 | 35.7 | 31.5 | 19.2 | -1.995 | -2.297 | -1.223 |
| H20 | -13.3 | -29.0 | -5.3 | 0.941 | -1.494 | -0.800 |
| H21 | 15.8 | 14.1 | -7.4 | 0.380 | -1.560 | -3.171 |
| H22 | 5.0 | -6.6 | 4.1 | -0.297 | -3.089 | -3.100 |
| H23 | 72.1 | -29.8 | -9.7 | 1.383 | -2.969 | -2.781 |
| H24 | -34.8 | 23.3 | -1.0 | 1.280 | -4.046 | -0.490 |
| H25 | 10.2 | 10.5 | 0.0 | -0.509 | -4.237 | -0.697 |
| H26 | -7.4 | 11.1 | 59.8 | 0.124 | -3.364 | 0.620 |

Bond to hydrogen, length, relaxed length, force on H away from its neighbour:
C1–H13 1.073 1.061 -9.3
C3–H14 0.975 1.090 118.8
C3–H15 1.073 1.089 7.2
C4–H16 1.062 1.086 17.5
C4–H17 1.203 1.087 -62.1
C8–H18 1.144 1.081 -45.2
C9–H19 1.184 1.087 -50.9
C10–H20 1.144 1.086 -30.1
C11–H21 1.071 1.089 13.9
C11–H22 1.101 1.091 -1.7
C11–H23 1.005 1.090 78.1
C12–H24 1.158 1.090 -41.4
C12–H25 1.116 1.092 -14.0
C12–H26 1.024 1.089 61.2

# CC(C)[C@H](C#N)CBr

Energy above the relaxed shape: 7.0 kcal/mol

| atom | Fx (kcal/mol/Å) | Fy (kcal/mol/Å) | Fz (kcal/mol/Å) | x (Å) | y (Å) | z (Å) |
| --- | --- | --- | --- | --- | --- | --- |
| C1 | -11.1 | 45.8 | 15.9 | -0.558 | -1.398 | 1.285 |
| C2 | -13.3 | 4.2 | -44.5 | 0.287 | -0.326 | 0.635 |
| C3 | -15.3 | 38.0 | -29.9 | 1.274 | -0.941 | -0.367 |
| C4 | 30.8 | 11.2 | 21.8 | -0.650 | 0.712 | -0.081 |
| C5 | -24.9 | -25.7 | -32.3 | -1.461 | 0.110 | -1.088 |
| N6 | 8.7 | 7.9 | 11.8 | -2.091 | -0.395 | -1.925 |
| C7 | 25.0 | 9.9 | -33.5 | 0.065 | 1.888 | -0.745 |
| Br8 | -5.1 | -4.0 | -0.4 | 1.151 | 2.929 | 0.507 |
| H9 | 11.6 | -6.8 | -2.7 | -1.308 | -0.936 | 1.958 |
| H10 | 9.8 | -24.2 | 15.8 | 0.095 | -2.018 | 1.832 |
| H11 | -11.8 | -23.2 | -21.2 | -1.112 | -1.914 | 0.555 |
| H12 | 9.2 | 11.5 | 16.5 | 0.835 | 0.221 | 1.363 |
| H13 | 5.3 | 1.0 | 11.9 | 0.738 | -1.406 | -1.218 |
| H14 | -14.2 | -11.7 | 12.4 | 1.979 | -0.194 | -0.816 |
| H15 | 22.0 | -29.7 | 14.1 | 1.849 | -1.651 | 0.137 |
| H16 | -7.2 | 5.2 | 7.8 | -1.309 | 1.112 | 0.674 |
| H17 | -29.1 | 5.9 | 26.8 | 0.818 | 1.573 | -1.548 |
| H18 | 9.6 | -15.4 | 9.7 | -0.634 | 2.622 | -1.202 |

Bond to hydrogen, length, relaxed length, force on H away from its neighbour:
C1–H9 1.109 1.090 -12.3
C1–H10 1.054 1.089 28.5
C1–H11 1.052 1.091 32.3
C2–H12 1.063 1.092 22.0
C3–H13 1.108 1.092 -12.1
C3–H14 1.121 1.090 -21.7
C3–H15 1.043 1.089 39.1
C4–H16 1.079 1.092 11.8
C7–H17 1.145 1.085 -39.6
C7–H18 1.112 1.085 -20.2